Deprotonation enthalpies (calculated, isolated molecules, 298.15 K, from a machine-learned potential, ±1.8 kJ/mol)

CC(CC#N)=[N+]=[N-]

ion formed: atom; deprotonation enthalpy (kJ/mol)
CC([CH-]C#N)=[N+]=[N-]: C; 1494.0

CC(CC(=O)O)=[N+]=[N-]

CC(CC(=O)[O-])=[N+]=[N-]: O; 1413.8
CC([CH-]C(=O)O)=[N+]=[N-]: C; 1483.5

CC(CN)=[N+]=[N-]

CC(C[NH-])=[N+]=[N-]: N; 1608.9

CC(CO)=[N+]=[N-]

CC(C[O-])=[N+]=[N-]: O; 1531.1